Reaction energies, computed (gas phase, 298.15 K, ±0.7 kcal/mol)

reaction: heat of reaction (kcal/mol)
CC(=O)OCOC(=O)NCCl + O (water) -> CC(=O)OCOC(=O)O + NCCl: 5.3
CC(=O)OCOC(=O)NCCl + C (methane) -> CC (ethane) + O=COCOC(=O)NCCl: 11.5
CC(=O)OCOC(=O)NCN + ClCl (chlorine) -> CC(=O)OCOC(=O)NC(N)Cl + Cl (hydrogen chloride): -29.5
CC(=O)OCOC(=O)NCN + O (water) -> CC(=O)O (acetic acid) + NCNC(=O)OCO: -1.7
CC(=O)OCOC(=O)NCN(C)C + O (water) -> CC(=O)OCOC(=O)O + CN(C)CN: 9.9
CC(=O)OCOC(=O)NCN(C)C + O (water) -> CC(=O)O (acetic acid) + CN(C)CNC(=O)OCO: -1.2
CC(=O)OCOC(=O)NCO + C (methane) -> CC (ethane) + O=COCOC(=O)NCO: 10.5
CC(=O)OCOC(=O)NCO + O (water) -> CC(=O)O (acetic acid) + O=C(NCO)OCO: -1.8
CC(=O)OCOC(=O)NCS + ClCl (chlorine) -> CC(=O)OCOC(=O)NC(S)Cl + Cl (hydrogen chloride): -25.3
CC(=O)OCOC(=O)NCS + O (water) -> CC(=O)O (acetic acid) + O=C(NCS)OCO: -1.6
CC(C)(C)CNC(=O)OCBr + C (methane) -> CC (ethane) + CC(C)CNC(=O)OCBr: 5.5
CC(C)(C)CNC(=O)OCBr + O (water) -> CC(C)(C)CN + O=C(O)OCBr: 11.4
CC(C)(C)CNC(=O)OCC#N + C (methane) -> CC(C)C (isobutane) + CCNC(=O)OCC#N: 5.9
CC(C)(C)CNC(=O)OCC#N + O (water) -> CC(C)(C)CN + N#CCOC(=O)O: 11.7
CC(C)(C)CNC(=O)OCC(=O)O -> COC(=O)NCC(C)(C)C + O=C=O (carbon dioxide): -6.7
CC(C)(C)CNC(=O)OCC(=O)O + ClCl (chlorine) -> CC(C)(C)CNC(=O)OC(Cl)C(=O)O + Cl (hydrogen chloride): -24.8